# Conformers, computed (gas phase, atoms numbered as in the SMILES, hydrogens last, from a machine-learned potential, ±0.4 kJ/mol)

## O[C@H](c1ccccn1)c1cccnn1

conformer: shape | relative energy (kJ/mol)
1: H15-O1-C2-C3 -1°; O1-C2-C3-C4 178°; O1-C2-C9-C10 20°; hydrogen bond O1-H···N8 1.91 Å | 0.00
2: H15-O1-C2-C3 123°; O1-C2-C3-C4 -18°; O1-C2-C9-C10 -177°; hydrogen bond O1-H···N14 1.92 Å | 1.97
3: H15-O1-C2-C3 121°; O1-C2-C3-C4 -21°; O1-C2-C9-C10 -176°; hydrogen bond O1-H···N14 1.92 Å | 2.04

## O[C@H](c1cccnc1)[C@H]1CCC[C@H]1CNc1ccccc1

1: H22-O1-C2-C3 150°; O1-C2-C3-C4 -45°; O1-C2-C9-C10 166°; C12-C13-C14-N15 180°; C13-C14-N15-C16 172° | 0.00
2: H22-O1-C2-C3 84°; O1-C2-C3-C4 4°; O1-C2-C9-C10 -48°; C12-C13-C14-N15 65°; C13-C14-N15-C16 -176° | 2.64
3: H22-O1-C2-C3 -51°; O1-C2-C3-C4 130°; O1-C2-C9-C10 171°; C12-C13-C14-N15 179°; C13-C14-N15-C16 61°; hydrogen bond N15-H···O1 2.16 Å | 3.74
4: H22-O1-C2-C3 -56°; O1-C2-C3-C4 -45°; O1-C2-C9-C10 -179°; C12-C13-C14-N15 58°; C13-C14-N15-C16 -177° | 7.59
5: H22-O1-C2-C3 -54°; O1-C2-C3-C4 -46°; O1-C2-C9-C10 -176°; C12-C13-C14-N15 -69°; C13-C14-N15-C16 173° | 7.83